Bond lengths and angles, calculated (gas phase, atoms numbered as in the SMILES, hydrogens last)

Nc1ccc(C[C@H](N=O)c2ccccc2)cc1:

bond: length (Å)
- N1-C2: 1.397
- C2:C3: 1.396
- C3:C4: 1.388
- C4:C5: 1.394
- C5-C6: 1.502
- C6-C7: 1.539
- C7-N8: 1.495
- N8=O9: 1.206
- C7-C10: 1.502
- C10:C11: 1.392
- C11:C12: 1.391
- C12:C13: 1.390
- C13:C14: 1.391
- C14:C15: 1.390
- C5:C16: 1.394
- C16:C17: 1.388
- C17:C2: 1.396
- C15:C10: 1.396

angle: value (degrees)
- N1-C2-C3: 120.6
- N1-C2-C17: 120.7
- C3-C2-C17: 118.6
- C2-C3-C4: 120.4
- C3-C4-C5: 121.4
- C4-C5-C6: 120.6
- C4-C5-C16: 117.9
- C6-C5-C16: 121.4
- C5-C6-C7: 111.2
- C6-C7-N8: 106.1
- C6-C7-C10: 112.6
- N8-C7-C10: 108.8
- C7-N8-O9: 113.1
- C7-C10-C11: 119.9

Nc1ccc(C[C@H](N=O)c2ccco2)cc1:

bond: length (Å)
- N1-C2: 1.398
- C2:C3: 1.396
- C3:C4: 1.388
- C4:C5: 1.394
- C5-C6: 1.503
- C6-C7: 1.535
- C7-N8: 1.506
- N8=O9: 1.205
- C7-C10: 1.481
- C10:C11: 1.357
- C11:C12: 1.431
- C12:C13: 1.354
- C13:O14: 1.360
- C5:C15: 1.394
- C15:C16: 1.388
- C16:C2: 1.395
- O14:C10: 1.363

angle: value (degrees)
- N1-C2-C3: 120.6
- N1-C2-C16: 120.7
- C3-C2-C16: 118.6
- C2-C3-C4: 120.4
- C3-C4-C5: 121.4
- C4-C5-C6: 120.6
- C4-C5-C15: 117.9
- C6-C5-C15: 121.4
- C5-C6-C7: 111.2
- C6-C7-N8: 106.6
- C6-C7-C10: 113.5
- N8-C7-C10: 108.4
- C7-N8-O9: 112.7
- C7-C10-C11: 132.3